# Enthalpies of isomers of C10H17NO2 (computed, gas phase, 298.15 K, ±0.2 kcal/mol)

isomer: enthalpy above the lowest of these (kcal/mol)
O=C(O)[C@@]12CCCC[C@H]1CNCC2: 0.0
O=C(O)[C@@]12CCCC[C@@H]1CNCC2: 5.3